Calculated deprotonation enthalpies (isolated molecules, 298.15 K, from a machine-learned potential, ±0.4 kcal/mol):

**CSSCC=O**

ion formed: atom, deprotonation enthalpy (kcal/mol)
CSS[CH-]C=O: C, 342.2

**CSSCCC#N**

CSSC[CH-]C#N: C, 359.1